# Isomers, calculated (isolated molecules, 298.15 K)

## C4H7ClOS (±0.7 kJ/mol)

| isomer | ΔH relative to the lowest isomer listed (kJ/mol) |
| --- | --- |
| CS[C@@H]1O[C@H]1CCl | 0.0 |
| CS[C@@H]1O[C@@H]1CCl | 1.1 |

## C10H10N4O2 (±3 kJ/mol)

| isomer | ΔH relative to the lowest isomer listed (kJ/mol) |
| --- | --- |
| NC(=O)c1ccc(CNc2ncno2)cc1 | 0.0 |
| O=C(OCCc1nn[nH]n1)c1ccccc1 | 40.3 |
| c1cc(N[C@@H]2C[C@H]2Oc2ncco2)ncn1 | 125.2 |
| CNc1cccc(NC(=O)c2cnon2)c1 | 151.6 |
| CCOc1cnnc2c(C(C)=O)nncc12 | 214.0 |
| c1cc(COCOc2ccnnc2)cnn1 | 262.6 |

## C5H6FNO3 (±0.8 kJ/mol)

| isomer | ΔH relative to the lowest isomer listed (kJ/mol) |
| --- | --- |
| NC(=O)[C@@H]1C[C@@H](F)OC1=O | 0.0 |
| NC(=O)[C@@H]1C[C@H](F)OC1=O | 4.8 |

## C6H9NO3 (±1.9 kJ/mol)

| isomer | ΔH relative to the lowest isomer listed (kJ/mol) |
| --- | --- |
| N#CC[C@@H](CO)CC(=O)O | 0.0 |
| COC(=O)C[C@@H](C#N)CO | 47.5 |
| C=C(C)[C@@H](CC(=O)O)N=O | 236.6 |
| C=CC[C@@H](CC(=O)O)N=O | 243.9 |
| C=CCC[C@@H](N=O)C(=O)O | 265.7 |
| O=N[C@@H](CC1CC1)C(=O)O | 291.6 |
| CC#CC[C@@H](CO)[N+](=O)[O-] | 440.6 |
| C#CCC[C@@H](CO)[N+](=O)[O-] | 457.3 |

## C16H16N4OS2 (±4 kJ/mol)

| isomer | ΔH relative to the lowest isomer listed (kJ/mol) |
| --- | --- |
| C=CCc1nsc2cc(C)c([C@@H](Cc3nnns3)C(C)=O)cc12 | 0.0 |
| N#Cc1cnc2cc([C@@H](/C=N/O)CC3CSCSC3)ccc2n1 | 58.6 |

## C6H8O5 (±2 kJ/mol)

| isomer | ΔH relative to the lowest isomer listed (kJ/mol) |
| --- | --- |
| O=C(O)[C@@H]1C[C@@H](CO)OC1=O | 0.0 |
| CC(=O)OC[C@@H](C=O)C(=O)O | 27.3 |
| CC(=O)OC(=O)CC(=O)CO | 50.3 |
| O=C(O)CCC(=O)C(=O)CO | 56.9 |
| C=C[C@@H](OC(=O)CO)C(=O)O | 85.0 |
| C=CCOC(=O)[C@@H](O)C(=O)O | 86.2 |
| CC(=O)COC(=O)[C@@H](O)C=O | 112.0 |
| COC(=O)[C@@H]1O[C@@H]1CC(=O)O | 120.9 |

## C16H37NOSSi2 (±1.3 kJ/mol)

| isomer | ΔH relative to the lowest isomer listed (kJ/mol) |
| --- | --- |
| C[C@@H](C[Si](C)(C)C)[C@H]1SCCCN1[Si](C)(C)CCCCO | 0.0 |
| C[C@@H](C[Si](C)(C)C)[C@@H]1SCCCN1[Si](C)(C)CCCCO | 2.3 |

## C10H16F2N6O (±1.2 kJ/mol)

| isomer | ΔH relative to the lowest isomer listed (kJ/mol) |
| --- | --- |
| C=C(C[C@@H]1NNC[C@@]1(CO)C(F)F)c1n[nH]c(N)n1 | 0.0 |
| C=C(C[C@@H]1NNC[C@]1(CO)C(F)F)c1n[nH]c(N)n1 | 4.0 |